# Computed geometry of NCc1ccccc1[N+](=O)[O-], C7H8N2O2 (isolated molecules, Å, at the energy minimum)

19
NCc1ccccc1[N+](=O)[O-]
H 0.7846 2.0207 1.9958
C -1.5221 0.0478 -0.3660
C 0.1839 -1.7287 -0.8088
H -2.1784 -0.5272 -1.0063
H 1.7410 -1.0715 -1.9291
C -1.9787 1.2295 0.2015
C 0.1214 1.4942 1.3272
C 0.5621 0.3227 0.7250
H -1.5041 2.8748 1.5043
O 2.5684 -0.6933 0.1907
C -0.2339 -0.4402 -0.1325
H -0.7207 -2.3108 -0.9850
H -2.9804 1.5749 -0.0112
C -1.1549 1.9585 1.0523
N 1.9343 -0.0877 1.0465
H 0.3123 -1.0005 -2.7115
O 2.3718 0.2168 2.1454
H 0.8222 -2.3167 -0.1547
N 0.8711 -1.5634 -2.0835

Rotational constants (GHz): 1.436, 1.186, 0.689